Conformers, calculated (isolated molecules, atoms numbered as in the SMILES, hydrogens last, ±0.1 kcal/mol)

**CN[C@@H](CO)Sc1nccc(C=O)n1**

| conformer | shape | relative energy (kcal/mol) |
| --- | --- | --- |
| 1 | C1-N2-C3-C4 -68°; N2-C3-C4-O5 -51°; C3-C4-O5-H22 33°; N2-C3-S6-C7 72°; C3-S6-C7-N8 176°; hydrogen bond O5-H···N2 2.17 Å | 0.00 |
| 2 | C1-N2-C3-C4 168°; N2-C3-C4-O5 -61°; C3-C4-O5-H22 45°; N2-C3-S6-C7 158°; C3-S6-C7-N8 -179° | 0.57 |
| 3 | C1-N2-C3-C4 178°; N2-C3-C4-O5 59°; C3-C4-O5-H22 68°; N2-C3-S6-C7 159°; C3-S6-C7-N8 -1° | 0.70 |
| 4 | C1-N2-C3-C4 157°; N2-C3-C4-O5 -63°; C3-C4-O5-H22 -74°; N2-C3-S6-C7 158°; C3-S6-C7-N8 4° | 2.56 |
| 5 | C1-N2-C3-C4 89°; N2-C3-C4-O5 54°; C3-C4-O5-H22 65°; N2-C3-S6-C7 166°; C3-S6-C7-N8 -7° | 3.81 |

**CN[C@@H](COC(=O)c1cnco1)[C@@H]1CNc2c[nH]nc21**

| conformer | shape | relative energy (kcal/mol) |
| --- | --- | --- |
| 1 | C1-N2-C3-C4 87°; N2-C3-C4-O5 -171°; C3-C4-O5-C6 84°; C4-O5-C6-O7 1°; O5-C6-C8-C9 0° | 0.00 |
| 2 | C1-N2-C3-C4 163°; N2-C3-C4-O5 62°; C3-C4-O5-C6 -94°; C4-O5-C6-O7 -8°; O5-C6-C8-C9 -8° | 0.23 |
| 3 | C1-N2-C3-C4 75°; N2-C3-C4-O5 60°; C3-C4-O5-C6 100°; C4-O5-C6-O7 2°; O5-C6-C8-C9 3°; hydrogen bond N2-H···N19 2.28 Å | 0.40 |
| 4 | C1-N2-C3-C4 70°; N2-C3-C4-O5 -173°; C3-C4-O5-C6 176°; C4-O5-C6-O7 -2°; O5-C6-C8-C9 -1° | 0.64 |
| 5 | C1-N2-C3-C4 177°; N2-C3-C4-O5 -55°; C3-C4-O5-C6 94°; C4-O5-C6-O7 7°; O5-C6-C8-C9 -179° | 1.48 |

**CN[C@@H](CO[C@@]12CCCC[C@@H]1OCOC2)c1c[nH]cc1[N+](=O)[O-]**

| conformer | shape | relative energy (kcal/mol) |
| --- | --- | --- |
| 1 | C1-N2-C3-C4 159°; N2-C3-C4-O5 -50°; C3-C4-O5-C6 -97°; C4-O5-C6-C7 -76°; N2-C3-C16-C17 -19°; O5 on C6 equatorial; C15 on C6 axial; O12 on C11 equatorial; O5 on C6 axial; C7 on C6 equatorial; C10 on C11 axial; hydrogen bond N2-H···O5 2.21 Å | 0.00 |
| 2 | C1-N2-C3-C4 -40°; N2-C3-C4-O5 -60°; C3-C4-O5-C6 -179°; C4-O5-C6-C7 54°; N2-C3-C16-C17 -10°; O5 on C6 axial; C15 on C6 equatorial; O12 on C11 axial; O5 on C6 equatorial; C7 on C6 axial; C10 on C11 equatorial | 1.15 |
| 3 | C1-N2-C3-C4 -39°; N2-C3-C4-O5 77°; C3-C4-O5-C6 156°; C4-O5-C6-C7 53°; N2-C3-C16-C17 -8°; O5 on C6 axial; C15 on C6 equatorial; O12 on C11 axial; O5 on C6 equatorial; C7 on C6 axial; C10 on C11 equatorial | 2.05 |
| 4 | C1-N2-C3-C4 169°; N2-C3-C4-O5 177°; C3-C4-O5-C6 -155°; C4-O5-C6-C7 -60°; N2-C3-C16-C17 118°; hydrogen bond N2-H···O23 2.24 Å | 4.18 |
| 5 | C1-N2-C3-C4 57°; N2-C3-C4-O5 54°; C3-C4-O5-C6 133°; C4-O5-C6-C7 -52°; N2-C3-C16-C17 -24°; O5 on C6 axial; C15 on C6 equatorial; O12 on C11 axial; O5 on C6 equatorial; C7 on C6 axial; C10 on C11 equatorial | 4.67 |